Heats of reaction (computed, gas phase, 298.15 K, from a machine-learned potential, ±0.6 kcal/mol)

reaction	type	ΔH (kcal/mol)	ΔG (kcal/mol)
CSc1nc(C)cs1 + hydrogen peroxide, OO ⇌ Cc1csc(S(C)=O)n1 + water, O	oxidation of the sulfur atom with hydrogen peroxide	-47.8	-46.3
CSc1nc(C)cs1 + nitric acid, O[N+](=O)[O-] ⇌ CSc1nc(C)c([N+](=O)[O-])s1 + water, O	nitration of the aromatic ring with nitric acid	-25.5	-24.2
CSc1nc(C=O)cs1 + chlorine, ClCl ⇌ O=Cc1csc(SCCl)n1 + hydrogen chloride, Cl	chlorination of a saturated carbon	-24.9	-23.9
CSc1nc(C=O)cs1 + hydrogen peroxide, OO ⇌ CSc1nc(C(=O)O)cs1 + water, O	oxidation of the C(=O)-H group with hydrogen peroxide	-86.7	-85.0
CSc1nc(Cl)cs1 + chlorine, ClCl ⇌ ClCSc1nc(Cl)cs1 + hydrogen chloride, Cl	chlorination of a saturated carbon	-24.9	-23.9
CSc1nc(Cl)cs1 + chlorine, ClCl ⇌ CSc1nc(Cl)c(Cl)s1 + hydrogen chloride, Cl	chlorination of the aromatic ring	-23.7	-23.3
CSc1nc(N)cs1 + chlorine, ClCl ⇌ CSc1nc(N)c(Cl)s1 + hydrogen chloride, Cl	chlorination of the aromatic ring	-25.6	-25.2
CSc1nc(N)cs1 + nitric acid, O[N+](=O)[O-] ⇌ CSc1nc(N)c([N+](=O)[O-])s1 + water, O	nitration of the aromatic ring with nitric acid	-33.0	-31.6
CSc1nc(S)cs1 + chlorine, ClCl ⇌ Sc1csc(SCCl)n1 + hydrogen chloride, Cl	chlorination of a saturated carbon	-25.1	-24.2
CSc1nc(S)cs1 + nitric acid, O[N+](=O)[O-] ⇌ CSc1nc(S)c([N+](=O)[O-])s1 + water, O	nitration of the aromatic ring with nitric acid	-27.1	-24.4
Cc1csc(C(=O)O)n1 + methanol, CO ⇌ COC(=O)c1nc(C)cs1 + water, O	esterification with methanol	-3.2	-2.4
Cc1csc(C(=O)O)n1 + nitric acid, O[N+](=O)[O-] ⇌ Cc1nc(C(=O)O)sc1[N+](=O)[O-] + water, O	nitration of the aromatic ring with nitric acid	-22.3	-21.0
Cc1csc(C)n1 + chlorine, ClCl ⇌ Cc1nc(CCl)cs1 + hydrogen chloride, Cl	chlorination of a saturated carbon	-26.0	-25.6
Cc1csc(CO)n1 + methane, C ⇌ methanol, CO + Cc1csc(C)n1	exchange of groups with methane	4.9	2.4
Cc1csc(CO)n1 + nitric acid, O[N+](=O)[O-] ⇌ Cc1nc(CO)sc1[N+](=O)[O-] + water, O	nitration of the aromatic ring with nitric acid	-24.2	-22.9